Bond lengths and angles, computed (isolated molecules, atoms numbered as in the SMILES, hydrogens last):

CS[C@H](C=O)/C=C/[C@@H]1CO1

| bond | length (Å) |
| --- | --- |
| C1-S2 | 1.802 |
| S2-C3 | 1.833 |
| C3-C4 | 1.509 |
| C4=O5 | 1.208 |
| C3-C6 | 1.488 |
| C6=C7 | 1.334 |
| C7-C8 | 1.470 |
| C8-C9 | 1.465 |
| C9-O10 | 1.425 |
| O10-C8 | 1.436 |
| C1-H11 | 1.087 |
| C1-H12 | 1.087 |
| C1-H13 | 1.088 |
| C3-H14 | 1.091 |
| C4-H15 | 1.102 |
| C6-H16 | 1.083 |
| C7-H17 | 1.085 |
| C8-H18 | 1.084 |
| C9-H19 | 1.082 |
| C9-H20 | 1.083 |

| angle | value (degrees) |
| --- | --- |
| C1-S2-C3 | 100.4 |
| S2-C3-C4 | 103.2 |
| S2-C3-C6 | 114.4 |
| C4-C3-C6 | 114.1 |
| C3-C4-O5 | 123.7 |
| C3-C6-C7 | 123.1 |
| C6-C7-C8 | 123.1 |
| C7-C8-C9 | 120.8 |
| C7-C8-O10 | 115.7 |
| C9-C8-O10 | 58.8 |
| C8-C9-O10 | 59.5 |
| C9-O10-C8 | 61.6 |

CS[C@H](C=O)/C=C\[C@@H]1CO1

| bond | length (Å) |
| --- | --- |
| C1-S2 | 1.803 |
| S2-C3 | 1.833 |
| C3-C4 | 1.507 |
| C4=O5 | 1.208 |
| C3-C6 | 1.492 |
| C6=C7 | 1.337 |
| C7-C8 | 1.479 |
| C8-C9 | 1.470 |
| C9-O10 | 1.428 |
| O10-C8 | 1.428 |
| C1-H11 | 1.087 |
| C1-H12 | 1.087 |
| C1-H13 | 1.088 |
| C3-H14 | 1.087 |
| C4-H15 | 1.102 |
| C6-H16 | 1.082 |
| C7-H17 | 1.084 |
| C8-H18 | 1.085 |
| C9-H19 | 1.082 |
| C9-H20 | 1.082 |

| angle | value (degrees) |
| --- | --- |
| C1-S2-C3 | 100.3 |
| S2-C3-C4 | 103.3 |
| S2-C3-C6 | 113.7 |
| C4-C3-C6 | 113.6 |
| C3-C4-O5 | 124.2 |
| C3-C6-C7 | 126.9 |
| C6-C7-C8 | 128.8 |
| C7-C8-C9 | 122.1 |
| C7-C8-O10 | 119.4 |
| C9-C8-O10 | 59.0 |
| C8-C9-O10 | 59.0 |
| C9-O10-C8 | 61.9 |

CO[C@H]1CCN(C(=O)C[Si](C)(C)C)[C@H]1C(=O)Nc1nc[nH]c1Cl

| bond | length (Å) |
| --- | --- |
| C1-O2 | 1.419 |
| O2-C3 | 1.396 |
| C3-C4 | 1.518 |
| C4-C5 | 1.517 |
| C5-N6 | 1.468 |
| N6-C7 | 1.374 |
| C7=O8 | 1.223 |
| C7-C9 | 1.499 |
| C9-Si10 | 1.903 |
| Si10-C11 | 1.863 |
| Si10-C12 | 1.864 |
| Si10-C13 | 1.867 |
| N6-C14 | 1.459 |
| C14-C15 | 1.524 |
| C15=O16 | 1.215 |
| C15-N17 | 1.364 |
| N17-C18 | 1.394 |
| C18:N19 | 1.371 |
| N19:C20 | 1.312 |
| C20:N21 | 1.357 |
| N21:C22 | 1.373 |
| C22-Cl23 | 1.693 |
| C14-C3 | 1.561 |
| C22:C18 | 1.367 |
| C1-H24 | 1.094 |
| C1-H25 | 1.090 |
| C1-H26 | 1.086 |
| C3-H27 | 1.097 |
| C4-H28 | 1.090 |
| C4-H29 | 1.087 |
| C5-H30 | 1.092 |
| C5-H31 | 1.087 |
| C9-H32 | 1.092 |
| C9-H33 | 1.089 |
| C11-H34 | 1.091 |
| C11-H35 | 1.091 |
| C11-H36 | 1.090 |
| C12-H37 | 1.091 |
| C12-H38 | 1.091 |
| C12-H39 | 1.092 |
| C13-H40 | 1.091 |
| C13-H41 | 1.091 |
| C13-H42 | 1.091 |
| C14-H43 | 1.089 |
| N17-H44 | 1.008 |
| C20-H45 | 1.075 |
| N21-H46 | 1.004 |

| angle | value (degrees) |
| --- | --- |
| C1-O2-C3 | 113.3 |
| O2-C3-C4 | 110.3 |
| O2-C3-C14 | 115.2 |
| C4-C3-C14 | 103.6 |
| C3-C4-C5 | 103.1 |
| C4-C5-N6 | 102.7 |
| C5-N6-C7 | 118.2 |
| C5-N6-C14 | 112.7 |
| C7-N6-C14 | 124.4 |
| N6-C7-O8 | 119.9 |
| N6-C7-C9 | 117.9 |
| O8-C7-C9 | 122.0 |
| C7-C9-Si10 | 109.8 |
| C9-Si10-C11 | 108.3 |

CO[C@H]1CCN(C(=O)C[Si](C)(C)C)[C@@H]1C(=O)Nc1nc[nH]c1Cl

| bond | length (Å) |
| --- | --- |
| C1-O2 | 1.411 |
| O2-C3 | 1.417 |
| C3-C4 | 1.527 |
| C4-C5 | 1.524 |
| C5-N6 | 1.466 |
| N6-C7 | 1.355 |
| C7=O8 | 1.233 |
| C7-C9 | 1.495 |
| C9-Si10 | 1.900 |
| Si10-C11 | 1.867 |
| Si10-C12 | 1.869 |
| Si10-C13 | 1.862 |
| N6-C14 | 1.467 |
| C14-C15 | 1.532 |
| C15=O16 | 1.217 |
| C15-N17 | 1.359 |
| N17-C18 | 1.394 |
| C18:N19 | 1.372 |
| N19:C20 | 1.311 |
| C20:N21 | 1.360 |
| N21:C22 | 1.371 |
| C22-Cl23 | 1.696 |
| C14-C3 | 1.519 |
| C22:C18 | 1.367 |
| C1-H24 | 1.094 |
| C1-H25 | 1.086 |
| C1-H26 | 1.093 |
| C3-H27 | 1.091 |
| C4-H28 | 1.087 |
| C4-H29 | 1.090 |
| C5-H30 | 1.087 |
| C5-H31 | 1.092 |
| C9-H32 | 1.090 |
| C9-H33 | 1.090 |
| C11-H34 | 1.091 |
| C11-H35 | 1.091 |
| C11-H36 | 1.091 |
| C12-H37 | 1.092 |
| C12-H38 | 1.091 |
| C12-H39 | 1.092 |
| C13-H40 | 1.092 |
| C13-H41 | 1.090 |
| C13-H42 | 1.091 |
| C14-H43 | 1.090 |
| N17-H44 | 1.017 |
| C20-H45 | 1.075 |
| N21-H46 | 1.004 |

| angle | value (degrees) |
| --- | --- |
| C1-O2-C3 | 112.5 |
| O2-C3-C4 | 111.8 |
| O2-C3-C14 | 106.7 |
| C4-C3-C14 | 102.8 |
| C3-C4-C5 | 102.9 |
| C4-C5-N6 | 102.8 |
| C5-N6-C7 | 126.1 |
| C5-N6-C14 | 111.8 |
| C7-N6-C14 | 120.4 |
| N6-C7-O8 | 121.1 |
| N6-C7-C9 | 117.6 |
| O8-C7-C9 | 121.2 |
| C7-C9-Si10 | 111.0 |
| C9-Si10-C11 | 107.0 |

CC(=O)N[C@H](CC(C)(C)C)C(=O)O

| bond | length (Å) |
| --- | --- |
| C1-C2 | 1.507 |
| C2=O3 | 1.220 |
| C2-N4 | 1.361 |
| N4-C5 | 1.444 |
| C5-C6 | 1.537 |
| C6-C7 | 1.537 |
| C7-C8 | 1.528 |
| C7-C9 | 1.528 |
| C7-C10 | 1.529 |
| C5-C11 | 1.514 |
| C11=O12 | 1.205 |
| C11-O13 | 1.342 |
| C1-H14 | 1.087 |
| C1-H15 | 1.088 |
| C1-H16 | 1.087 |
| N4-H17 | 1.006 |
| C5-H18 | 1.089 |
| C6-H19 | 1.094 |
| C6-H20 | 1.093 |
| C8-H21 | 1.091 |
| C8-H22 | 1.090 |
| C8-H23 | 1.092 |
| C9-H24 | 1.087 |
| C9-H25 | 1.091 |
| C9-H26 | 1.091 |
| C10-H27 | 1.091 |
| C10-H28 | 1.091 |
| C10-H29 | 1.090 |
| O13-H30 | 0.966 |

| angle | value (degrees) |
| --- | --- |
| C1-C2-O3 | 122.0 |
| C1-C2-N4 | 115.4 |
| O3-C2-N4 | 122.5 |
| C2-N4-C5 | 121.5 |
| N4-C5-C6 | 114.3 |
| N4-C5-C11 | 107.8 |
| C6-C5-C11 | 108.1 |
| C5-C6-C7 | 117.6 |
| C6-C7-C8 | 110.6 |
| C6-C7-C9 | 112.5 |
| C6-C7-C10 | 106.5 |
| C8-C7-C9 | 109.5 |
| C8-C7-C10 | 109.2 |
| C9-C7-C10 | 108.6 |

CSc1ncc(O)cn1

| bond | length (Å) |
| --- | --- |
| C1-S2 | 1.797 |
| S2-C3 | 1.753 |
| C3:N4 | 1.341 |
| N4:C5 | 1.324 |
| C5:C6 | 1.394 |
| C6-O7 | 1.360 |
| C6:C8 | 1.382 |
| C8:N9 | 1.337 |
| N9:C3 | 1.328 |
| C1-H10 | 1.087 |
| C1-H11 | 1.085 |
| C1-H12 | 1.085 |
| C5-H13 | 1.082 |
| O7-H14 | 0.960 |
| C8-H15 | 1.085 |

| angle | value (degrees) |
| --- | --- |
| C1-S2-C3 | 100.7 |
| S2-C3-N4 | 113.7 |
| S2-C3-N9 | 119.9 |
| N4-C3-N9 | 126.4 |
| C3-N4-C5 | 116.5 |
| N4-C5-C6 | 122.0 |
| C5-C6-O7 | 118.6 |
| C5-C6-C8 | 116.7 |
| O7-C6-C8 | 124.7 |
| C6-C8-N9 | 122.1 |
| C8-N9-C3 | 116.3 |